**Calculated enthalpies of isomers of C18H21FO3 (gas phase, 298.15 K, ±0.3 kcal/mol)**

isomer: enthalpy above the lowest of these (kcal/mol)
OC[C@H]1c2cc(O)c(F)cc2CC[C@@H]1C#C[C@@H]1CCCCO1: 1.6
OC[C@H]1c2cc(O)c(F)cc2CC[C@H]1C#C[C@@H]1CCCCO1: 0.1
OC[C@H]1c2cc(O)c(F)cc2CC[C@@H]1C#C[C@H]1CCCCO1: 0.0
OC[C@H]1c2cc(O)c(F)cc2CC[C@H]1C#C[C@H]1CCCCO1: 1.2